Tautomers, calculated (gas phase, 298.15 K, ±0.018 to 0.04 eV):

| tautomer A | tautomer B | ΔH (A to B) (eV) | ΔG (A to B) (eV) | B at equilibrium (%) |
| --- | --- | --- | --- | --- |
| C=C(CC(=O)C1CC1(C#N)[N+](=O)[O-])n1cnnn1 | C=C(C=C(O)C1CC1(C#N)[N+](=O)[O-])n1cnnn1 | 0.330 | 0.318 | <1 |
| C=C(CC(=O)C1CC1(C#N)[N+](=O)[O-])n1cnnn1 | CC(=CC(O)=C1CC1(C#N)[N+](=O)[O-])n1cnnn1 | 0.821 | 0.793 | <1 |
| C=C(CC(=O)C1CC1(C#N)[N+](=O)[O-])n1cnnn1 | C=C(CC(O)=C1CC1(C#N)[N+](=O)[O-])n1cnnn1 | 0.756 | 0.740 | <1 |
| C=C(CC(=O)C1CC1(C#N)[N+](=O)[O-])n1cnnn1 | CC(=CC(=O)C1CC1(C#N)[N+](=O)[O-])n1cnnn1 | -0.075 | -0.107 | 98 |
| C=C(CN)c1n[nH]c(F)n1 | C=C(CN)c1nnc(F)[nH]1 | 0.168 | 0.182 | <1 |
| C=C(CN)c1n[nH]c(F)n1 | CC(CN)=C1N=NC(F)=N1 | 0.720 | 0.690 | <1 |
| C=C(CN)c1n[nH]c(F)n1 | C=C(CN)c1nc(F)n[nH]1 | -0.213 | -0.193 | >99 |
| C=C(Cl)N(c1c(O)cc(SC)nc1N)C(C)(C)CC(N)=O | C=C(Cl)N(C1C(=O)C=C(SC)N=C1N)C(C)(C)CC(=N)O | 1.319 | 1.329 | <1 |
| C=C(Cl)N(c1c(O)cc(SC)nc1N)C(C)(C)CC(N)=O | C=C(Cl)N(C1C(=O)C=C(SC)N=C1N)C(C)(C)C=C(N)O | 1.691 | 1.699 | <1 |
| C=C(Cl)N(c1c(O)cc(SC)nc1N)C(C)(C)CC(N)=O | C=C(Cl)N(C1C(=N)NC(SC)=CC1=O)C(C)(C)CC(N)=O | 0.939 | 0.917 | <1 |
| C=C(Cl)N(c1c(O)cc(SC)nc1N)C(C)(C)CC(N)=O | C=C(Cl)N(C1C(=N)NC(SC)=CC1=O)C(C)(C)CC(=N)O | 1.392 | 1.394 | <1 |
| C=C(F)ON=C(CO)c1ncn[nH]1 | C=C(F)ONC(CO)=C1N=CN=N1 | 1.273 | 1.251 | <1 |
| C=C(F)ON=C(CO)c1ncn[nH]1 | C=C(F)ON=C(CO)c1nnc[nH]1 | 0.284 | 0.263 | <1 |
| C=C(F)ON=C(CO)c1ncn[nH]1 | C=C(F)ON=C(CO)c1nc[nH]n1 | 0.232 | 0.215 | <1 |
| C=C(N)C1CCCCN1 | CC(=N)C1CCCCN1 | -0.170 | -0.199 | >99 |
| C=C(N)C1CCCCN1 | CC(N)=C1CCCCN1 | -0.009 | -0.052 | 88 |
| C=C(N)CC(C)c1ccccc1 | CC(N)=CC(C)c1ccccc1 | -0.074 | -0.093 | 97 |
| C=C(N)CC(C)c1ccccc1 | CC(=N)CC(C)c1ccccc1 | -0.162 | -0.178 | >99 |
| C=C(N)c1cc(C(C)[N+](=O)[O-])cc(Cl)c1OC | COc1c(Cl)cc(C(C)[N+](=O)[O-])cc1C(C)=N | -0.095 | -0.109 | 99 |
| C=C(N)c1cc(C(C)[N+](=O)[O-])cc(Cl)c1OC | COc1c(Cl)cc(C(C)=[N+]([O-])O)cc1C(C)=N | 0.293 | 0.285 | <1 |
| C=C(N)c1cc(C(C)[N+](=O)[O-])cc(Cl)c1OC | C=C(N)c1cc(C(C)=[N+]([O-])O)cc(Cl)c1OC | 0.409 | 0.408 | <1 |
| C=C(N)c1ccc(OC)c(N(C)C)c1 | COc1ccc(C(C)=N)cc1N(C)C | -0.099 | -0.128 | >99 |
| C=C(NC(C)=O)OC(=O)c1ncsc1C(N)=O | C=C(O)NC(=C)OC(=O)c1ncsc1C(N)=O | 0.954 | 0.999 | <1 |
| C=C(NC(C)=O)OC(=O)c1ncsc1C(N)=O | CC(=O)N=C(C)OC(=O)c1ncsc1C(N)=O | -0.060 | -0.080 | 96 |
| C=C(NC(C)=O)OC(=O)c1ncsc1C(N)=O | CC(=O)N=C(C)OC(=O)c1ncsc1C(=N)O | 0.371 | 0.386 | <1 |
| C=C(NC(C)=O)OC(=O)c1ncsc1C(N)=O | C=C(N=C(C)O)OC(=O)c1ncsc1C(N)=O | 0.318 | 0.353 | <1 |
| C=C(NC(C)=O)n1cnnn1 | C=C(N=C(C)O)n1cnnn1 | 0.391 | 0.423 | <1 |
| C=C(NC(C)=O)n1cnnn1 | CC(=O)N=C(C)n1cnnn1 | -0.040 | -0.056 | 90 |
| C=C(NC(C)=O)n1cnnn1 | C=C(O)NC(=C)n1cnnn1 | 1.024 | 1.051 | <1 |
| C=C(NC(C)=O)n1cnnn1 | C=C(O)N=C(C)n1cnnn1 | 0.679 | 0.699 | <1 |
| C=C(OC(F)(F)F)C1CCC(C(=O)O)CCSC1 | C=C(OC(F)(F)F)C1CCC(=C(O)O)CCSC1 | 0.839 | 0.855 | <1 |